Geometry and vibrations (computed, isolated molecules, Å, at the energy minimum)

**O/N=C/[C@H]1SCCC[C@H](Sc2cccc3ccccc23)[C@H]1S, C17H19NOS3**

41
C17H19NOS3
O -6.0661 -2.2712 1.7216
N -5.1490 -1.7301 0.8124
C -4.1736 -1.1903 1.4265
C -3.1026 -0.5486 0.6036
S -2.8787 1.1707 1.1620
C -2.6634 1.9339 -0.4643
C -1.3492 1.6184 -1.1609
C -1.0456 0.1385 -1.4083
C -0.6561 -0.6319 -0.1391
S 0.5997 -1.9161 -0.5068
C 1.9787 -0.8959 -0.9375
C 2.4019 -0.8942 -2.2473
C 3.4973 -0.1034 -2.6561
C 4.1401 0.6969 -1.7505
C 3.7371 0.7196 -0.3920
C 4.4053 1.5371 0.5525
C 4.0284 1.5401 1.8699
C 2.9709 0.7117 2.3012
C 2.3033 -0.0896 1.4097
C 2.6572 -0.0991 0.0376
C -1.8008 -1.3629 0.5745
S -1.3474 -1.8011 2.2902
H -6.7415 -2.6347 1.1451
H -4.1242 -1.1843 2.5119
H -3.4864 -0.4938 -0.4148
H -3.5156 1.6439 -1.0816
H -2.7422 3.0057 -0.2826
H -0.5266 2.0444 -0.5815
H -1.3570 2.1344 -2.1249
H -1.8730 -0.3599 -1.9211
H -0.1981 0.0991 -2.0928
H -0.2066 0.0620 0.5724
H 1.8765 -1.5049 -2.9683
H 3.8112 -0.1232 -3.6900
H 4.9682 1.3222 -2.0569
H 5.2238 2.1577 0.2122
H 4.5439 2.1689 2.5819
H 2.6852 0.7058 3.3436
H 1.5021 -0.7293 1.7520
H -2.0322 -2.2920 0.0458
H -0.2949 -2.5543 1.9506

Harmonic vibrations (cm^-1): 21, 24, 42, 51, 58, 89, 124, 147, 158, 174, 182, 187, 215, 217, 231, 244, 262, 289, 308, 345, 373, 398, 399, 406, 419, 429, 451, 474, 479, 521, 540, 561, 564, 582, 640, 676, 684, 712, 748, 758, 787, 798, 803, 815, 821, 842, 870, 883, 908, 932, 935, 943, 978, 980, 988, 992, 994, 1006, 1042, 1049, 1070, 1076, 1086, 1110, 1155, 1160, 1162, 1168, 1178, 1197, 1220, 1222, 1234, 1235, 1255, 1277, 1282, 1288, 1306, 1319, 1334, 1360, 1367, 1379, 1397, 1402, 1413, 1442, 1465, 1466, 1484, 1490, 1494, 1544, 1612, 1632, 1666, 1695, 2699, 3022, 3031, 3033, 3040, 3070, 3075, 3082, 3087, 3102, 3137, 3176, 3178, 3188, 3190, 3199, 3204, 3208, 3843
Zero-point energy: 854 kJ/mol
Entropy at 298.15 K (vibrations below 60 cm^-1 counted as 60): 625.4 J/(mol K)
Rotational constants (GHz): 0.438, 0.125, 0.123

**COCCO[N+](=O)[O-], C3H7NO4**

15
C3H7NO4
C 0.6114 -2.3392 -0.3180
O -0.2680 -1.3303 0.1250
C 0.4245 -0.1618 0.4828
C -0.5817 0.8737 0.9107
O -1.4198 1.3171 -0.1715
N -0.8058 2.2556 -1.0105
O -1.5020 2.5837 -1.9273
O 0.3102 2.6218 -0.7280
H 1.1857 -2.0076 -1.1877
H 0.0057 -3.1965 -0.5939
H 1.3087 -2.6288 0.4740
H 1.0280 0.2067 -0.3526
H 1.1012 -0.3527 1.3259
H -0.0977 1.7277 1.3761
H -1.3004 0.4305 1.5950

Harmonic vibrations (cm^-1): 54, 81, 92, 140, 230, 241, 337, 401, 531, 591, 674, 775, 861, 878, 932, 1059, 1071, 1134, 1182, 1191, 1240, 1271, 1315, 1328, 1406, 1438, 1472, 1484, 1502, 1510, 1524, 1700, 2986, 2999, 3041, 3057, 3098, 3149, 3160
Zero-point energy: 306 kJ/mol
Entropy at 298.15 K (vibrations below 60 cm^-1 counted as 60): 385.3 J/(mol K)
Rotational constants (GHz): 4.459, 1.045, 1.015

**N#CCC(=O)F, C3H2FNO**

8
C3H2FNO
N -2.1332 1.3325 -0.0140
C -1.1985 0.6939 -0.2423
C -0.0311 -0.1300 -0.5444
C 0.8041 -0.4312 0.6764
O 1.2248 -1.4823 1.0056
F 1.0724 0.6856 1.3634
H 0.6008 0.4031 -1.2559
H -0.3393 -1.0716 -0.9887

Harmonic vibrations (cm^-1): 44, 147, 344, 370, 463, 569, 709, 858, 957, 980, 1185, 1272, 1339, 1460, 1907, 2312, 3075, 3151
Zero-point energy: 126 kJ/mol
Entropy at 298.15 K (vibrations below 60 cm^-1 counted as 60): 323.3 J/(mol K)
Rotational constants (GHz): 8.529, 2.385, 2.042

**O=C(N[C@]1(NS(=O)(=O)C2CCCCC2)CNCSC1)c1cnno1, C13H21N5O4S2**

45
C13H21N5O4S2
O -0.3982 1.7146 -1.6389
C -0.6934 2.5942 -0.8397
N -0.4808 2.5423 0.4878
C -0.1009 1.3291 1.1956
N 1.1582 0.8725 0.5889
S 1.9134 -0.5481 0.9087
O 1.6414 -0.8666 2.2780
O 3.2521 -0.3845 0.4438
C 1.1663 -1.8140 -0.1082
C 1.2566 -1.4732 -1.5931
C 0.6399 -2.5970 -2.4238
C 1.2947 -3.9394 -2.1199
C 1.2172 -4.2592 -0.6315
C 1.8446 -3.1482 0.2061
C -1.2304 0.2894 1.1125
N -2.4700 0.8477 1.6314
C -2.4122 1.0881 3.0595
S -1.2942 2.4592 3.4277
C 0.1623 1.7210 2.6541
C -1.3007 3.8577 -1.3243
C -1.6322 4.2487 -2.5772
N -2.1700 5.5093 -2.4633
N -2.1809 5.8829 -1.2680
O -1.6174 4.8291 -0.4688
H -0.9201 3.2484 1.0641
H 1.2229 1.1107 -0.3937
H 0.1206 -1.8605 0.2038
H 0.7453 -0.5331 -1.8056
H 2.3093 -1.3510 -1.8572
H 0.7322 -2.3570 -3.4833
H -0.4309 -2.6589 -2.2061
H 0.8213 -4.7308 -2.7020
H 2.3448 -3.9032 -2.4239
H 1.7180 -5.2034 -0.4164
H 0.1691 -4.3823 -0.3415
H 1.7582 -3.3666 1.2700
H 2.9078 -3.0629 -0.0287
H -0.8990 -0.5938 1.6744
H -1.3756 0.0181 0.0674
H -3.2421 0.2320 1.4149
H -3.3932 1.3842 3.4229
H -2.0659 0.2161 3.6284
H 0.4795 0.8393 3.2038
H 0.9610 2.4599 2.6866
H -1.5288 3.7392 -3.5151

Harmonic vibrations (cm^-1): 23, 34, 39, 42, 51, 71, 87, 104, 117, 141, 153, 177, 195, 223, 230, 234, 254, 280, 292, 304, 313, 328, 362, 380, 400, 432, 438, 450, 468, 483, 490, 498, 520, 558, 593, 612, 635, 638, 664, 668, 684, 755, 781, 782, 806, 808, 842, 846, 854, 857, 870, 889, 910, 915, 940, 951, 955, 975, 982, 1017, 1030, 1042, 1055, 1069, 1098, 1099, 1107, 1120, 1132, 1159, 1161, 1175, 1189, 1208, 1212, 1241, 1246, 1269, 1286, 1290, 1307, 1310, 1310, 1326, 1326, 1338, 1366, 1368, 1375, 1382, 1390, 1390, 1399, 1403, 1428, 1471, 1474, 1478, 1481, 1491, 1492, 1499, 1502, 1512, 1517, 1552, 1634, 1725, 2978, 2985, 3018, 3019, 3028, 3041, 3046, 3064, 3081, 3083, 3086, 3086, 3098, 3102, 3107, 3122, 3155, 3311, 3532, 3538, 3539
Zero-point energy: 956 kJ/mol
Entropy at 298.15 K (vibrations below 60 cm^-1 counted as 60): 656.6 J/(mol K)
Rotational constants (GHz): 0.305, 0.135, 0.109

**COc1cc(C(=O)OCCO)c2c(c1C)CCN2C, C14H19NO4**

38
C14H19NO4
C -4.2999 0.8142 1.5954
O -3.8799 0.2331 0.3750
C -2.5389 0.0892 0.1930
C -1.5868 0.4651 1.1242
C -0.2201 0.2659 0.8751
C 0.7344 0.8312 1.8601
O 0.4799 1.7626 2.5844
O 1.9211 0.2066 1.8267
C 3.0567 0.9439 2.3105
C 3.5575 1.8003 1.1664
O 3.8312 1.0259 0.0221
C 0.1594 -0.3001 -0.3359
C -0.8149 -0.6218 -1.2926
C -2.1656 -0.4575 -1.0519
C -3.2242 -0.8250 -2.0460
C -0.1264 -1.1176 -2.5392
C 1.3054 -0.6211 -2.2888
N 1.4853 -0.5700 -0.8194
C 1.9831 -1.8624 -0.3185
H -5.3837 0.8375 1.5574
H -3.9147 1.8293 1.7006
H -3.9765 0.2149 2.4479
H -1.8579 0.9414 2.0533
H 2.7787 1.5389 3.1777
H 3.7892 0.1881 2.5793
H 4.4845 2.2913 1.4613
H 2.8168 2.5786 0.9537
H 3.0058 0.5807 -0.2435
H -3.8452 0.0373 -2.2864
H -3.8883 -1.5841 -1.6331
H -2.7844 -1.2096 -2.9623
H -0.5437 -0.6995 -3.4531
H -0.1817 -2.2059 -2.6149
H 2.0773 -1.2441 -2.7342
H 1.4114 0.3929 -2.6748
H 2.9971 -2.0101 -0.6852
H 1.3550 -2.6975 -0.6492
H 2.0031 -1.8426 0.7650

Harmonic vibrations (cm^-1): 38, 59, 73, 89, 101, 106, 122, 137, 158, 186, 189, 213, 222, 234, 268, 274, 287, 297, 310, 351, 383, 387, 434, 472, 499, 521, 528, 543, 639, 652, 692, 697, 742, 746, 769, 798, 827, 851, 883, 898, 907, 950, 967, 980, 1020, 1040, 1045, 1055, 1068, 1107, 1114, 1143, 1149, 1164, 1183, 1191, 1212, 1217, 1231, 1244, 1261, 1273, 1290, 1298, 1304, 1328, 1365, 1386, 1402, 1413, 1419, 1435, 1454, 1479, 1484, 1486, 1488, 1494, 1498, 1505, 1506, 1510, 1511, 1515, 1516, 1530, 1636, 1660, 1768, 2994, 3010, 3025, 3041, 3046, 3058, 3084, 3095, 3097, 3101, 3107, 3108, 3127, 3142, 3152, 3159, 3173, 3227, 3532
Zero-point energy: 838 kJ/mol
Entropy at 298.15 K (vibrations below 60 cm^-1 counted as 60): 576.6 J/(mol K)
Rotational constants (GHz): 0.586, 0.288, 0.208

**CN(/C=C/C#N)CO, C5H8N2O**

16
C5H8N2O
C 0.1004 1.3065 0.9894
N -0.4116 0.4876 -0.0890
C 0.4268 -0.3967 -0.6951
C 1.7526 -0.5237 -0.4613
C 2.5179 -1.4544 -1.2151
N 3.1492 -2.2170 -1.8196
C -1.8236 0.2277 -0.1154
O -2.2860 -0.5348 0.9787
H 0.9321 1.9105 0.6291
H 0.4438 0.7002 1.8309
H -0.6904 1.9650 1.3365
H -0.0406 -1.0233 -1.4449
H 2.2710 0.0603 0.2823
H -2.3597 1.1706 -0.0499
H -2.0559 -0.2559 -1.0652
H -1.9261 -1.4225 0.9085

Harmonic vibrations (cm^-1): 58, 121, 129, 150, 209, 282, 301, 334, 417, 463, 519, 548, 617, 773, 888, 975, 1014, 1041, 1057, 1112, 1151, 1226, 1253, 1324, 1375, 1387, 1433, 1437, 1469, 1494, 1514, 1527, 1687, 2267, 3025, 3056, 3096, 3132, 3150, 3177, 3223, 3826
Zero-point energy: 342 kJ/mol
Entropy at 298.15 K (vibrations below 60 cm^-1 counted as 60): 387.4 J/(mol K)
Rotational constants (GHz): 4.809, 0.941, 0.845